Calculated electron affinities of radicals (gas phase, 298.15 K, ±3 kJ/mol):

radical,anion,electron affinity (kJ/mol)
[CH2]S(=O)(=O)c1cccc2ccc(C#N)cc12,[CH2-]S(=O)(=O)c1cccc2ccc(C#N)cc12,268.3